Conformers (computed, isolated molecules, atoms numbered as in the SMILES, hydrogens last, machine-learned potential, ±0.1 kcal/mol)

CS[SiH2]C[SiH3]

{"conformer": "1", "shape": "C1-S2-Si3-C4 60°; S2-Si3-C4-Si5 45°", "delta_e_kcal_per_mol": 0.00}
{"conformer": "2", "shape": "C1-S2-Si3-C4 -177°; S2-Si3-C4-Si5 -54°", "delta_e_kcal_per_mol": 0.35}
{"conformer": "3", "shape": "C1-S2-Si3-C4 -65°; S2-Si3-C4-Si5 -179°", "delta_e_kcal_per_mol": 0.40}
{"conformer": "4", "shape": "C1-S2-Si3-C4 180°; S2-Si3-C4-Si5 180°", "delta_e_kcal_per_mol": 0.41}
{"conformer": "5", "shape": "C1-S2-Si3-C4 -80°; S2-Si3-C4-Si5 57°", "delta_e_kcal_per_mol": 0.47}

C[SiH2]B(O)O

{"conformer": "1", "shape": "C1-Si2-B3-O4 35°; Si2-B3-O4-H11 179°; Si2-B3-O5-H12 2°", "delta_e_kcal_per_mol": 0.00}
{"conformer": "2", "shape": "C1-Si2-B3-O4 177°; Si2-B3-O4-H11 0°; Si2-B3-O5-H12 0°", "delta_e_kcal_per_mol": 2.09}
{"conformer": "3", "shape": "C1-Si2-B3-O4 96°; Si2-B3-O4-H11 3°; Si2-B3-O5-H12 -4°", "delta_e_kcal_per_mol": 2.36}
{"conformer": "4", "shape": "C1-Si2-B3-O4 -176°; Si2-B3-O4-H11 -179°; Si2-B3-O5-H12 179°", "delta_e_kcal_per_mol": 3.14}

C[SiH2]C(C)C

{"conformer": "1", "shape": "C1-Si2-C3-C4 177°", "delta_e_kcal_per_mol": 0.00}
{"conformer": "2", "shape": "C1-Si2-C3-C4 62°", "delta_e_kcal_per_mol": 0.07}

C[SiH2]C(N)=O

{"conformer": "1", "shape": "C1-Si2-C3-N4 139°; Si2-C3-N4-H11 -6°", "delta_e_kcal_per_mol": 0.00}
{"conformer": "2", "shape": "C1-Si2-C3-N4 0°; Si2-C3-N4-H11 -180°", "delta_e_kcal_per_mol": 1.08}

C[SiH2]C1CC1

{"conformer": "1", "shape": "C1-Si2-C3-C4 153°", "delta_e_kcal_per_mol": 0.00}
{"conformer": "2", "shape": "C1-Si2-C3-C4 35°", "delta_e_kcal_per_mol": 0.26}

C[SiH2][C@@H]1CO1

{"conformer": "1", "shape": "C1-Si2-C3-C4 20°", "delta_e_kcal_per_mol": 0.00}
{"conformer": "2", "shape": "C1-Si2-C3-C4 135°", "delta_e_kcal_per_mol": 0.04}